Computed positions (Å) and forces (eV/Å, ±0.009), a distorted molecule. Atoms in the order of the SMILES, hydrogens last

**C[Si](C)(C)C[C@H](F)C=O**

Energy above the relaxed shape: 3.16 eV

22
positions, forces
C -0.90 -1.78 -0.69 -0.51 2.08 -3.09
Si -0.45 0.04 -0.63 -1.16 1.33 0.24
C -1.99 1.20 -1.02 2.17 -10.12 -3.99
C 0.97 0.60 -1.74 -0.74 1.01 -0.01
C -0.13 0.57 1.17 -0.42 -4.62 -0.99
C 0.69 -0.39 1.95 -2.23 -0.77 2.90
F 0.73 -0.04 3.40 -0.10 -0.12 -1.74
C 2.06 -0.49 1.57 5.11 -2.85 -5.15
O 2.40 -1.26 0.50 -1.60 4.14 5.64
H -1.79 -1.91 -0.09 0.37 -0.83 0.49
H 0.03 -2.32 -0.69 -0.16 -0.87 0.78
H -1.26 -1.80 -1.78 0.35 -0.38 1.36
H -2.73 0.92 -0.44 -3.84 -1.51 2.86
H -1.77 2.05 -0.83 2.86 10.63 2.08
H -2.27 1.07 -2.03 -0.29 0.09 -0.93
H 1.82 -0.03 -1.59 0.48 -0.11 -0.03
H 0.64 0.51 -2.82 0.50 0.51 1.17
H 1.23 1.68 -1.41 -0.41 -1.74 -0.98
H 0.23 1.47 1.15 2.79 5.13 -0.16
H -1.04 0.73 1.65 -2.08 -0.36 0.94
H 0.22 -1.40 1.97 0.41 0.78 -0.15
H 2.86 0.15 2.15 -1.51 -1.39 -1.25

Bond to hydrogen, length, relaxed length, force on H away from its neighbour:
C1–H10 1.08 1.09 0.07
C1–H11 1.08 1.09 0.30
C1–H12 1.15 1.09 -1.39
C3–H13 0.98 1.09 5.02
C3–H14 0.90 1.08 11.20
C3–H15 1.06 1.10 0.96
C4–H16 1.07 1.09 0.44
C4–H17 1.13 1.09 -1.30
C4–H18 1.16 1.09 -1.99
C5–H19 0.97 1.10 5.80
C5–H20 1.04 1.09 2.20
C6–H21 1.11 1.09 -0.88
C8–H22 1.18 1.11 -2.40